**Reaction energies (computed, gas phase, 298.15 K, ±2 kJ/mol)**

| reaction | heat of reaction (kJ/mol) |
| --- | --- |
| C=CCC(O)CC -> C=CCC=CC + O | 48 |
| C=CCC(O)CC=C -> C=CCC(=O)CC=C + [H][H] | 69 |
| C=CCC(O)CCN + BrBr -> NCCC(O)CC(Br)CBr | -124 |
| C=CCC(O)CCO -> C=CC=CCCO + O | 26 |
| C=CCC(O)COC + C=CC=C -> COCC(O)CC1CC=CCC1 | -165 |
| C=CCC(O)COO + C -> C=CCCO + CCOO | 27 |
| C=CCC(O)CS + ClCl -> C=CCC(O)C(S)Cl + Cl | -112 |
| CC(=O)CC(O)CBr + C#N -> CC(O)(C#N)CC(O)CBr | -43 |
| CC(=O)NCC(O)CF + C -> CC(=O)NCC(C)O + CF | 26 |
| CC(=O)NCC(O)CS + ClCl -> O=C(CCl)NCC(O)CS + Cl | -113 |
| CC(=O)OCC(O)CN + C -> CC(O)CN + COC(C)=O | 15 |
| CC(C)CC(O)CBr + C -> CC + CCCC(O)CBr | 14 |